Conformers, calculated (gas phase, atoms numbered as in the SMILES, hydrogens last, ±0.4 kJ/mol)

CC(C)(C)[C@@H]1C(=O)NC(=O)[C@@H]1c1cccs1

| conformer | shape | energy above the lowest (kJ/mol) |
| --- | --- | --- |
| 1 | C1-C2-C5-C6 55°; C9-C11-C12-C13 134° | 0.00 |
| 2 | C1-C2-C5-C6 -61°; C9-C11-C12-C13 -25° | 1.92 |
| 3 | C1-C2-C5-C6 179°; C9-C11-C12-C13 155° | 4.43 |

CC(C)(C)[C@@H]1C(=O)NC(=O)[C@H]1c1ccncc1

| conformer | shape | energy above the lowest (kJ/mol) |
| --- | --- | --- |
| 1 | C1-C2-C5-C6 53°; C9-C11-C12-C13 65° | 0.00 |
| 2 | C1-C2-C5-C6 -65°; C9-C11-C12-C13 147° | 5.23 |